**Calculated bond dissociation enthalpy by substituent (isolated molecules, 298.15 K, ±2 kJ/mol)**

substituent: molecule; product; bond dissociation enthalpy (kJ/mol)
- trifluoromethyl: CC(C=[N+]=[N-])CCC(F)(F)F; [CH3] + [N-]=[N+]=C[CH]CCC(F)(F)F; 267
- nitro: CC(C=[N+]=[N-])CC[N+](=O)[O-]; [CH3] + [N-]=[N+]=C[CH]CC[N+](=O)[O-]; 266
- methoxy: COCCC(C)C=[N+]=[N-]; COCC[CH]C=[N+]=[N-] + [CH3]; 267
- tert-butyl: CC(C=[N+]=[N-])CCC(C)(C)C; [CH3] + CC(C)(C)CC[CH]C=[N+]=[N-]; 265
- fluoro: CC(C=[N+]=[N-])CCF; [CH3] + [N-]=[N+]=C[CH]CCF; 265
- methylsulfonyl: CC(C=[N+]=[N-])CCS(C)(=O)=O; [CH3] + CS(=O)(=O)CC[CH]C=[N+]=[N-]; 267
- H: CCC(C)C=[N+]=[N-]; CC[CH]C=[N+]=[N-] + [CH3]; 265
- chloro: CC(C=[N+]=[N-])CCCl; [CH3] + [N-]=[N+]=C[CH]CCCl; 267

- benzyl: CC(C)CC(O)CCc1ccccc1; CC(C)C[C](O)CCc1ccccc1 + [H]; 390
- methylsulfonyl: CC(C)CC(O)CS(C)(=O)=O; CC(C)C[C](O)CS(C)(=O)=O + [H]; 382
- chloro: CC(C)CC(O)CCl; CC(C)C[C](O)CCl + [H]; 390
- tert-butyl: CC(C)CC(O)CC(C)(C)C; CC(C)C[C](O)CC(C)(C)C + [H]; 385
- vinyl: C=CCC(O)CC(C)C; C=CC[C](O)CC(C)C + [H]; 389
- cyclopropyl: CC(C)CC(O)CC1CC1; CC(C)C[C](O)CC1CC1 + [H]; 391
- methoxy: COCC(O)CC(C)C; COC[C](O)CC(C)C + [H]; 395
- aminomethyl: CC(C)CC(O)CCN; CC(C)C[C](O)CCN + [H]; 378
- methylthio: CSCC(O)CC(C)C; CSC[C](O)CC(C)C + [H]; 389
- fluoro: CC(C)CC(O)CF; CC(C)C[C](O)CF + [H]; 394
- carboxy: CC(C)CC(O)CC(=O)O; CC(C)C[C](O)CC(=O)O + [H]; 383
- dimethoxyphosphoryloxy: COP(=O)(OC)OCC(O)CC(C)C; COP(=O)(OC)OC[C](O)CC(C)C + [H]; 378
- formyl: CC(C)CC(O)CC=O; CC(C)C[C](O)CC=O + [H]; 391
- amino: CC(C)CC(O)CN; CC(C)C[C](O)CN + [H]; 387
- mercapto: CC(C)CC(O)CS; CC(C)C[C](O)CS + [H]; 389
- isopropyl: CC(C)CC(O)CC(C)C; CC(C)C[C](O)CC(C)C + [H]; 390
- acetamido: CC(=O)NCC(O)CC(C)C; CC(=O)NC[C](O)CC(C)C + [H]; 382
- dimethylamino: CC(C)CC(O)CN(C)C; CC(C)C[C](O)CN(C)C + [H]; 388
- hydroxymethyl: CC(C)CC(O)CCO; CC(C)C[C](O)CCO + [H]; 387
- hydroxy: CC(C)CC(O)CO; CC(C)C[C](O)CO + [H]; 389

- amino: CC(C)(N)CCN; [CH3] + C[C](N)CCN; 338
- hydroxy: CC(C)(O)CCN; [CH3] + C[C](O)CCN; 350
- nitro: CC(C)(CCN)[N+](=O)[O-]; [CH3] + C[C](CCN)[N+](=O)[O-]; 351
- methylthio: CSC(C)(C)CCN; CS[C](C)CCN + [CH3]; 343
- tert-butyl: CC(C)(C)C(C)(C)CCN; C[C](CCN)C(C)(C)C + [CH3]; 346
- cyano: CC(C)(C#N)CCN; [CH3] + C[C](C#N)CCN; 330
- cyclopropyl: CC(C)(CCN)C1CC1; [CH3] + C[C](CCN)C1CC1; 351
- fluoro: CC(C)(F)CCN; [CH3] + C[C](F)CCN; 377
- dimethylamino: CN(C)C(C)(C)CCN; C[C](CCN)N(C)C + [CH3]; 336
- trifluoromethyl: CC(C)(CCN)C(F)(F)F; [CH3] + C[C](CCN)C(F)(F)F; 365
- acetoxy: CC(=O)OC(C)(C)CCN; C[C](CCN)OC(C)=O + [CH3]; 364
- H: CC(C)CCN; [CH3] + C[CH]CCN; 367
- methyl: CC(C)(C)CCN; [CH3] + C[C](C)CCN; 361
- ethynyl: C#CC(C)(C)CCN; C#C[C](C)CCN + [CH3]; 318
- ethyl: CCC(C)(C)CCN; CC[C](C)CCN + [CH3]; 360
- bromo: CC(C)(Br)CCN; [CH3] + C[C](Br)CCN; 364
- formyl: CC(C)(C=O)CCN; [CH3] + C[C](C=O)CCN; 319
- acetyl: CC(=O)C(C)(C)CCN; C[C](CCN)C(C)=O + [CH3]; 328
- benzyl: CC(C)(CCN)Cc1ccccc1; [CH3] + C[C](CCN)Cc1ccccc1; 360
- acetamido: CC(=O)NC(C)(C)CCN; C[C](CCN)NC(C)=O + [CH3]; 345